Calculated conformers (isolated molecules, atoms numbered as in the SMILES, hydrogens last, from a machine-learned potential, ±0.4 kJ/mol)

**NC[C@@H](Br)CCc1cccs1**

conformer	shape	ΔE (kJ/mol)
1	H12-N1-C2-C3 58°; N1-C2-C3-Br4 61°; C2-C3-C5-C6 175°; C3-C5-C6-C7 -56°; C5-C6-C7-C8 104°	0.0
2	H12-N1-C2-C3 -57°; N1-C2-C3-Br4 171°; C2-C3-C5-C6 175°; C3-C5-C6-C7 -56°; C5-C6-C7-C8 107°	3.8
3	H12-N1-C2-C3 68°; N1-C2-C3-Br4 -67°; C2-C3-C5-C6 174°; C3-C5-C6-C7 -58°; C5-C6-C7-C8 -73°	4.4
4	H12-N1-C2-C3 85°; N1-C2-C3-Br4 175°; C2-C3-C5-C6 179°; C3-C5-C6-C7 -56°; C5-C6-C7-C8 102°	6.2
5	H12-N1-C2-C3 58°; N1-C2-C3-Br4 61°; C2-C3-C5-C6 176°; C3-C5-C6-C7 -177°; C5-C6-C7-C8 -92°	6.4

**NCCC[C@@H](Br)C(F)(F)F**

conformer	shape	ΔE (kJ/mol)
1	H11-N1-C2-C3 -178°; N1-C2-C3-C4 51°; C2-C3-C4-C5 50°; C3-C4-C5-Br6 59°; C4-C5-C7-F8 60°	0.0
2	H11-N1-C2-C3 -174°; N1-C2-C3-C4 62°; C2-C3-C4-C5 178°; C3-C4-C5-Br6 66°; C4-C5-C7-F8 61°	3.5
3	H11-N1-C2-C3 59°; N1-C2-C3-C4 -179°; C2-C3-C4-C5 178°; C3-C4-C5-Br6 67°; C4-C5-C7-F8 -58°	5.2
4	H11-N1-C2-C3 -73°; N1-C2-C3-C4 59°; C2-C3-C4-C5 58°; C3-C4-C5-Br6 64°; C4-C5-C7-F8 179°	5.5
5	H11-N1-C2-C3 -177°; N1-C2-C3-C4 173°; C2-C3-C4-C5 59°; C3-C4-C5-Br6 61°; C4-C5-C7-F8 61°	6.1

19
NCCC[C@@H](Br)C(F)(F)F conformer 1, 0.0 kJ/mol
N -0.6140 -0.5359 2.0916
C 0.2309 0.6187 1.7886
C 1.2802 0.2602 0.7468
C 0.7180 -0.4197 -0.4977
C -0.4572 0.3086 -1.1204
Br 0.0155 2.1180 -1.6479
C -0.9948 -0.4232 -2.3353
F -1.4069 -1.6453 -1.9715
F -0.0739 -0.5812 -3.2867
F -2.0399 0.1983 -2.8795
H -1.3322 -0.2839 2.7567
H -0.0647 -1.2664 2.5266
H 0.7383 1.0333 2.6659
H -0.4138 1.4095 1.4009
H 1.8151 1.1678 0.4666
H 2.0164 -0.4136 1.1916
H 1.5050 -0.5328 -1.2433
H 0.3574 -1.4147 -0.2367
H -1.2794 0.4024 -0.4164

19
NCCC[C@@H](Br)C(F)(F)F conformer 2, 3.5 kJ/mol
N -2.0330 1.7526 0.3716
C -2.1660 0.3011 0.4763
C -1.0713 -0.3876 -0.3232
C 0.3192 -0.0499 0.1924
C 1.4213 -0.7759 -0.5558
Br 1.5266 -0.1992 -2.4077
C 2.7797 -0.5735 0.0891
F 2.7499 -1.0523 1.3424
F 3.1251 0.7101 0.1611
F 3.7478 -1.2241 -0.5540
H -2.6977 2.2166 0.9746
H -2.2374 2.0540 -0.5725
H -3.1387 -0.0729 0.1386
H -2.0684 0.0342 1.5301
H -1.1555 -0.0959 -1.3723
H -1.2282 -1.4686 -0.2840
H 0.4874 1.0242 0.1444
H 0.3927 -0.3439 1.2426
H 1.2463 -1.8489 -0.5938

19
NCCC[C@@H](Br)C(F)(F)F conformer 3, 5.2 kJ/mol
N 1.1883 2.4881 -1.9841
C 0.2350 1.8570 -1.0820
C 0.6327 0.4800 -0.5605
C -0.4390 -0.1044 0.3474
C -0.1022 -1.4922 0.8614
Br 1.4113 -1.4505 2.0746
C -1.2780 -2.1392 1.5694
F -1.7148 -1.4131 2.5973
F -0.9920 -3.3589 2.0188
F -2.2971 -2.2654 0.7054
H 1.3455 1.9044 -2.7951
H 2.0849 2.5996 -1.5288
H 0.0765 2.5294 -0.2367
H -0.7222 1.7857 -1.6023
H 1.5785 0.5561 -0.0206
H 0.8014 -0.1908 -1.4084
H -1.3780 -0.1811 -0.2065
H -0.6185 0.5545 1.1981
H 0.1876 -2.1594 0.0527

19
NCCC[C@@H](Br)C(F)(F)F conformer 4, 5.5 kJ/mol
N 2.1834 0.9334 0.4251
C 1.8064 -0.4739 0.5539
C 0.4982 -0.6175 1.3166
C -0.6760 0.1128 0.6743
C -0.9664 -0.3156 -0.7539
Br -1.5111 -2.1754 -0.8426
C -2.0404 0.5420 -1.3952
F -2.2922 0.1839 -2.6524
F -1.6225 1.8178 -1.4256
F -3.1886 0.5146 -0.7221
H 1.5952 1.4098 -0.2461
H 3.1293 1.0143 0.0788
H 2.5908 -0.9749 1.1198
H 1.7361 -0.9979 -0.4077
H 0.2591 -1.6766 1.4192
H 0.6353 -0.2099 2.3183
H -1.5757 -0.0311 1.2719
H -0.4713 1.1854 0.6601
H -0.0894 -0.2413 -1.3923

**NCCC[C@@H](Br)CO**

conformer	shape	ΔE (kJ/mol)
1	H9-N1-C2-C3 66°; N1-C2-C3-C4 54°; C2-C3-C4-C5 52°; C3-C4-C5-Br6 59°; C4-C5-C7-O8 176°	0.0
2	H9-N1-C2-C3 -60°; N1-C2-C3-C4 -67°; C2-C3-C4-C5 69°; C3-C4-C5-Br6 60°; C4-C5-C7-O8 -57°	3.3
3	H9-N1-C2-C3 178°; N1-C2-C3-C4 -177°; C2-C3-C4-C5 180°; C3-C4-C5-Br6 67°; C4-C5-C7-O8 177°	4.1
4	H9-N1-C2-C3 79°; N1-C2-C3-C4 89°; C2-C3-C4-C5 -54°; C3-C4-C5-Br6 169°; C4-C5-C7-O8 63°; hydrogen bond O8-H···N1 1.94 Å	4.2
5	H9-N1-C2-C3 -168°; N1-C2-C3-C4 -62°; C2-C3-C4-C5 -178°; C3-C4-C5-Br6 67°; C4-C5-C7-O8 177°	4.3